Electron affinities of radicals (computed, isolated molecules, 298.15 K, ±1.9 kJ/mol)

radical,anion,electron affinity (kJ/mol)
C=CC[N]C(=O)CS,C=CC[N-]C(=O)CS,302
C=CCNC(=O)[CH]S,C=CCNC(=O)[CH-]S,173
C=CCNC(=O)C[S],C=CCNC(=O)C[S-],256